Electron affinities of radicals (calculated, gas phase, 298.15 K, ±0.5 kcal/mol):

radical,anion,electron affinity (kcal/mol)
[CH2]C(=O)c1cc2ccc(Br)cc2o1,[CH2-]C(=O)c1cc2ccc(Br)cc2o1,56.3
C=CC(=S)C[CH]C(C)=O,C=CC(=S)C[CH-]C(C)=O,54.1
[CH2]C(=O)CCC(=S)C=C,C=CC(=S)CCC([CH2-])=O,53.0
C[Si](C)(C)C(C[N+](=O)[O-])=N[O],C[Si](C)(C)C(C[N+](=O)[O-])=N[O-],54.0